Bonds broken and formed (calculated, isolated molecules, 298.15 K, bond dissociation enthalpies in kcal/mol, ±0.6 kcal/mol)

CC(C)CC(C)OC(=O)CCF + ClCl → CC(C)CC(C)OC(=O)CCl + FCCl; broken C-C in CC(C)CC(C)OC(=O)CCF 88.0, Cl-Cl in ClCl 57.8; formed C-Cl in CC(C)CC(C)OC(=O)CCl 76.7, C-Cl in FCCl 84.9; ΔH 145.8 - 161.6 = -15.8 kcal/mol

CCCCc1cccc(C=O)c1 + Br → CCCC(Br)c1cccc(C=O)c1 + [H][H]; broken C-H in CCCCc1cccc(C=O)c1 88.2, Br-H in Br 87.2; formed C-Br in CCCC(Br)c1cccc(C=O)c1 59.4, H-H in [H][H] 104.1; ΔH 175.4 - 163.5 = 11.9 kcal/mol

N#Cc1cccc(OCC(N)=O)c1 + O → NC(=O)COO + N#Cc1ccccc1; broken O-C in N#Cc1cccc(OCC(N)=O)c1 100.9, O-H in O 118.6; formed O-O in NC(=O)COO 43.5, C-H in N#Cc1ccccc1 113.4; ΔH 219.5 - 156.9 = 62.6 kcal/mol

C=CC(=N)CSC + OO → O + C=CC(CSC)=NO; broken H-N in C=CC(=N)CSC 92.0, O-O in OO 50.1; formed H-O in O 118.6, N-O in C=CC(CSC)=NO 63.2; ΔH 142.1 - 181.8 = -39.7 kcal/mol

CN=C(C)OC(F)(F)F + C → COC(F)(F)F + CC=NC; broken O-C in CN=C(C)OC(F)(F)F 100.3, C-H in C 104.7; formed O-C in COC(F)(F)F 97.3, C-H in CC=NC 96.8; ΔH 205.0 - 194.1 = 10.9 kcal/mol